Relaxed molecules: calculated positions (Å); atoms in the order of the SMILES, hydrogens last

Positions:
O1 1.607 0.571 1.508
N2 0.799 -0.278 0.769
C3 0.020 0.378 0.006
C4 -0.905 -0.418 -0.846
F5 -2.189 -0.070 -0.573
F6 -0.689 -0.123 -2.153
H7 2.136 -0.036 2.031
H8 0.007 1.461 -0.046
H9 -0.788 -1.488 -0.697

SMILES: O/N=C/C(F)F

Positions:
S1 0.525 -2.440 0.034
C2 0.398 -1.055 1.102
C3 0.069 0.178 0.684
C4 -0.219 0.529 -0.692
C5 -0.548 1.773 -1.050
Br6 -0.925 2.249 -2.826
H7 0.875 -3.312 0.980
H8 0.599 -1.241 2.146
H9 0.013 0.965 1.425
H10 -0.164 -0.244 -1.449
H11 -0.625 2.597 -0.356

SMILES: S/C=C\C=C\Br